Geometry and vibrations of C=C(/C=C/P(C)C)CO, C7H13OP, computed (gas phase, Å, at the energy minimum)

22
C=C(/C=C/P(C)C)CO C7H13OP
H -0.8311 -4.1309 0.7474
H 2.8183 1.7233 0.5326
C 0.2984 -1.0978 -0.3865
H -1.5569 -2.4865 2.1813
H 1.3569 2.6954 0.8003
C -0.1130 2.5565 -1.6740
C 2.0604 2.3364 0.0477
H -0.6259 -0.9886 2.2614
H 0.2650 -3.7412 -0.6909
H -0.6708 2.8614 -0.7875
C -0.4091 -2.0819 0.4331
P 1.2195 1.3566 -1.2632
H 2.5567 3.1926 -0.4088
H -0.3430 0.6527 0.5878
C 0.2719 0.2315 -0.2039
C -1.2270 -1.6180 1.6063
H 0.3333 3.4388 -2.1327
C -0.3229 -3.3898 0.1460
H -2.8378 -1.3040 0.5695
O -2.3371 -0.8145 1.2251
H -0.7992 2.1097 -2.3913
H 0.8935 -1.5019 -1.1999

Harmonic vibrations (cm^-1): 31, 73, 89, 123, 165, 198, 207, 222, 244, 263, 296, 302, 348, 443, 490, 620, 688, 717, 722, 810, 824, 844, 868, 895, 931, 937, 968, 990, 999, 1003, 1072, 1207, 1234, 1314, 1324, 1332, 1354, 1361, 1423, 1453, 1467, 1467, 1476, 1482, 1516, 1629, 1680, 3025, 3027, 3032, 3096, 3113, 3114, 3124, 3129, 3130, 3140, 3145, 3236, 3838
Zero-point energy: 116.2 kcal/mol
Entropy at 298.15 K (vibrations below 60 cm^-1 counted as 60): 448.3 J/(mol K)
Rotational constants (GHz): 2.361, 0.636, 0.582